## Reaction enthalpies from bond strengths (calculated, gas phase, 298.15 K, bond dissociation enthalpies in kcal/mol, from a machine-learned potential, ±0.6 kcal/mol)

O=CCC(CC1CC1)C(F)F + Cl → FC(F)C(Cl)CC1CC1 + CC=O: ΔH 6.8 kcal/mol
  broken: C-C in O=CCC(CC1CC1)C(F)F 83.3, Cl-H in Cl 103.0
  formed: C-Cl in FC(F)C(Cl)CC1CC1 84.2, C-H in CC=O 95.3

O=CCC(CC1CCC1)c1ccco1 + F → Fc1ccco1 + O=CCCCC1CCC1: ΔH 17.7 kcal/mol
  broken: C-C in O=CCC(CC1CCC1)c1ccco1 111.4, F-H in F 136.3
  formed: C-F in Fc1ccco1 130.6, C-H in O=CCCCC1CCC1 99.4